Electron affinities of radicals, calculated (gas phase, 298.15 K, ±0.5 kcal/mol)

radical: anion | electron affinity (kcal/mol)
[C]#Cc1cc(Cl)c(S(C)(=O)=O)o1: [C-]#Cc1cc(Cl)c(S(C)(=O)=O)o1 | 90.4
C#Cc1cc(Cl)c(S([CH2])(=O)=O)o1: C#Cc1cc(Cl)c(S([CH2-])(=O)=O)o1 | 63.3
CN=C[CH]S(C)(=O)=O: CN=C[CH-]S(C)(=O)=O | 60.7
[CH2]S(=O)(=O)CC=NC: [CH2-]S(=O)(=O)CC=NC | 54.5
CC(C)c1cc(C[NH])nc(O)n1: CC(C)c1cc(C[NH-])nc(O)n1 | 31.9
CC(C)c1cc(CN)nc([O])n1: CC(C)c1cc(CN)nc([O-])n1 | 76.2
CC1=NC(C(C)C)=C[N]1: Cc1nc(C(C)C)c[n-]1 | 54.3
COc1ccc([C]2C(=O)OCC2C(C)(C)C)cc1: COc1ccc([C-]2C(=O)OCC2C(C)(C)C)cc1 | 44.9
CC(C)([S])CC(N)=O: CC(C)([S-])CC(N)=O | 63.8
CC(C)(S)[CH]C(N)=O: CC(C)(S)[CH-]C(N)=O | 43.3
CC(C)(S)CC([NH])=O: CC(C)(S)CC([NH-])=O | 70.3
[C]#CCC=CC(=C)Cc1ccccc1: [C-]#CCC=CC(=C)Cc1ccccc1 | 70.4
CC(C)c1cc(C[NH])cc(-c2ccccc2)c1: CC(C)c1cc(C[NH-])cc(-c2ccccc2)c1 | 25.8
CN(C)C1CC[N]S1: CN(C)C1CC[N-]S1 | 18.6